# Conformers of NC(=O)[C@]1(CCO)C[C@H](F)CN[C@H]1OCOC(F)(F)F (calculated, isolated molecules, atoms numbered as in the SMILES, hydrogens last, ±0.4 kJ/mol)

conformer,shape,ΔE (kJ/mol)
1,H21-N1-C2-O3 11°; N1-C2-C4-C5 -140°; C2-C4-C5-C6 53°; C4-C5-C6-O7 -101°; C5-C6-O7-H27 47°; C2 on C4 axial; C5 on C4 equatorial; F10 on C9 axial; O14 on C13 axial; hydrogen bond N1-H···N12 2.05 Å; hydrogen bond O7-H···O3 1.95 Å,0.00
2,H21-N1-C2-O3 14°; N1-C2-C4-C5 -38°; C2-C4-C5-C6 -70°; C4-C5-C6-O7 50°; C5-C6-O7-H27 45°; C2 on C4 equatorial; C5 on C4 axial; F10 on C9 equatorial; O14 on C13 equatorial,4.08
3,H21-N1-C2-O3 168°; N1-C2-C4-C5 -63°; C2-C4-C5-C6 -57°; C4-C5-C6-O7 178°; C5-C6-O7-H27 -178°; C2 on C4 equatorial; C5 on C4 axial; F10 on C9 equatorial; O14 on C13 equatorial; hydrogen bond N1-H···O14 2.09 Å,8.96
4,H21-N1-C2-O3 11°; N1-C2-C4-C5 176°; C2-C4-C5-C6 -80°; C4-C5-C6-O7 49°; C5-C6-O7-H27 40°; C2 on C4 equatorial; C5 on C4 axial; F10 on C9 equatorial; O14 on C13 equatorial; hydrogen bond O7-H···O3 2.03 Å,9.78
5,H21-N1-C2-O3 5°; N1-C2-C4-C5 -76°; C2-C4-C5-C6 -156°; C4-C5-C6-O7 -69°; C5-C6-O7-H27 -170°; C2 on C4 equatorial; C5 on C4 axial; F10 on C9 equatorial; O14 on C13 equatorial; hydrogen bond N1-H···O14 2.02 Å; hydrogen bond N12-H···O7 2.00 Å,10.03